# Conformers of CC(=O)NCC(=N)OCOC(F)(F)F, calculated (isolated molecules, atoms numbered as in the SMILES, hydrogens last, from a machine-learned potential, ±0.4 kJ/mol)

conformer: shape | ΔE (kJ/mol)
- 1: C1-C2-N4-C5 -177°; C2-N4-C5-C6 -97°; N4-C5-C6-N7 5°; C5-C6-O8-C9 -178°; C6-O8-C9-O10 177° | 0.00
- 2: C1-C2-N4-C5 174°; C2-N4-C5-C6 96°; N4-C5-C6-N7 -6°; C5-C6-O8-C9 178°; C6-O8-C9-O10 179° | 0.07
- 3: C1-C2-N4-C5 178°; C2-N4-C5-C6 -79°; N4-C5-C6-N7 81°; C5-C6-O8-C9 176°; C6-O8-C9-O10 -178° | 2.36
- 4: C1-C2-N4-C5 -179°; C2-N4-C5-C6 -80°; N4-C5-C6-N7 70°; C5-C6-O8-C9 -175°; C6-O8-C9-O10 79°; hydrogen bond N7-H···O3 2.24 Å | 2.75
- 5: C1-C2-N4-C5 179°; C2-N4-C5-C6 -80°; N4-C5-C6-N7 74°; C5-C6-O8-C9 179°; C6-O8-C9-O10 -180° | 3.15